Computed electron affinities of radicals (isolated molecules, 298.15 K, ±0.5 kcal/mol)

radical: anion, electron affinity (kcal/mol)
[NH]c1cnccn1: [NH-]c1cnccn1, 53.4
O=C[CH]CC1CC1: O=C[CH-]CC1CC1, 41.0
C=C(C)C1NC(=O)[C]1S: C=C(C)C1NC(=O)[C-]1S, 45.7
C=C(C)C1NC(=O)C1[S]: C=C(C)C1NC(=O)C1[S-], 59.4